# Deprotonation enthalpies of C=Cc1ccncc1Sc1cccc(C(=O)O)c1 (computed, gas phase, 298.15 K, ±0.7 kcal/mol)

ion formed	atom	deprotonation enthalpy (kcal/mol)
C=Cc1ccncc1Sc1cccc(C(=O)[O-])c1	O	334.3